Bonds broken and formed (calculated, gas phase, 298.15 K, bond dissociation enthalpies in kJ/mol, ±3 kJ/mol):

CN=C(CCO)Cc1ccc([N+](=O)[O-])cc1 + F -> OCF + CN=C(C)Cc1ccc([N+](=O)[O-])cc1
Broken: C-C in CN=C(CCO)Cc1ccc([N+](=O)[O-])cc1 329.3, F-H in F 570.3
Formed: C-F in OCF 487.8, C-H in CN=C(C)Cc1ccc([N+](=O)[O-])cc1 385.0
ΔH = 899.6 - 872.8 = 26.8 kJ/mol

CN=C(CCOC)c1ccc(C(F)(F)F)cc1 + N -> COCN + CN=C(C)c1ccc(C(F)(F)F)cc1
Broken: C-C in CN=C(CCOC)c1ccc(C(F)(F)F)cc1 318.6, N-H in N 448.6
Formed: C-N in COCN 367.7, C-H in CN=C(C)c1ccc(C(F)(F)F)cc1 383.8
ΔH = 767.2 - 751.5 = 15.7 kJ/mol

CN=C(CCc1ccccc1)C(=O)O + Cl -> CN=C(C(=O)O)C(Cl)Cc1ccccc1 + [H][H]
Broken: C-H in CN=C(CCc1ccccc1)C(=O)O 381.5, Cl-H in Cl 431.1
Formed: C-Cl in CN=C(C(=O)O)C(Cl)Cc1ccccc1 293.2, H-H in [H][H] 435.4
ΔH = 812.6 - 728.6 = 84.0 kJ/mol

CN=C(CN)CC(C)=O + Cl -> CCl + CC(=O)CC(=N)CN
Broken: C-N in CN=C(CN)CC(C)=O 306.7, Cl-H in Cl 431.1
Formed: C-Cl in CCl 349.7, N-H in CC(=O)CC(=N)CN 387.3
ΔH = 737.8 - 737.0 = 0.8 kJ/mol